# Electron affinities of radicals, calculated (isolated molecules, 298.15 K, machine-learned potential, ±0.02 eV)

radical: anion, electron affinity (eV)
CC(C)c1csc([NH])n1: CC(C)c1csc([NH-])n1, 2.042
C[SiH2][CH]C#N: C[SiH2][CH-]C#N, 2.168
[CH2]S(=O)c1cnc[nH]1: [CH2-]S(=O)c1cnc[nH]1, 2.342
CS(=O)C1=CN=C[N]1: CS(=O)c1cnc[n-]1, 3.291
[O]N=CCCF: [O-]N=CCCF, 1.767
[NH]C(=O)CC#CCCO: [NH-]C(=O)CC#CCCO, 3.572
NC(=O)[CH]C#CCCO: NC(=O)[CH-]C#CCCO, 2.024
[C]#CCCC(Br)CF: [C-]#CCCC(Br)CF, 3.289